Bonds broken and formed (calculated, isolated molecules, 298.15 K, bond dissociation enthalpies in kcal/mol, from a machine-learned potential, ±0.5 kcal/mol)

C#CCC(C=C)S(C)=O + S → C=CC(S)S(C)=O + C#CC
Broken: C-C in C#CCC(C=C)S(C)=O 64.2, S-H in S 90.9
Formed: C-S in C=CC(S)S(C)=O 61.5, C-H in C#CC 91.5
ΔH = 155.1 - 153.0 = 2.1 kcal/mol